Bond dissociation enthalpies (calculated, isolated molecules, 298.15 K, some bonds left out, from a machine-learned potential, ±0.4 kcal/mol):

C=CN(C)CP(C)C

bond,radicals formed,bond dissociation enthalpy (kcal/mol)
C-N,[CH]=C + C[N]CP(C)C,93.0
C-N,C=C[N]CP(C)C + [CH3],65.8
C-N,C=C[N]C + [CH2]P(C)C,62.7
C-P,[CH2]N(C)C=C + C[P]C,61.2
C-P,C=CN(C)C[P]C + [CH3],74.2
C-H,[CH]=CN(C)CP(C)C + [H],112.2
C-H,C=[C]N(C)CP(C)C + [H],106.5
C-H,[CH2]N(C=C)CP(C)C + [H],90.3
C-H,C=CN(C)[CH]P(C)C + [H],85.8
C-H,[CH2]P(C)CN(C)C=C + [H],97.1

O=CCC=C[N+](=O)[O-]

bond,radicals formed,bond dissociation enthalpy (kcal/mol)
C-C,[CH]=O + [CH2]C=C[N+](=O)[O-],66.3
C-C,[CH2]C=O + [CH]=C[N+](=O)[O-],96.0
C-H,O=[C]CC=C[N+](=O)[O-] + [H],89.8
C-H,O=C[CH]C=C[N+](=O)[O-] + [H],81.4
C-H,O=CC[C]=C[N+](=O)[O-] + [H],110.0
C-H,O=CCC=[C][N+](=O)[O-] + [H],116.3
C-N,[CH]=CCC=O + O=[N+][O-],71.0

CC(=O)c1cc[nH]c1

bond,radicals formed,bond dissociation enthalpy (kcal/mol)
C-C,[CH3] + O=[C]c1cc[nH]c1,84.4
C-C,C[C]=O + [c]1cc[nH]c1,106.6
C-H,[CH2]C(=O)c1cc[nH]c1 + [H],96.5
C-H,CC(=O)c1[c]c[nH]c1 + [H],119.4
C-H,CC(=O)c1c[c][nH]c1 + [H],119.8
N-H,CC(=O)C1=C[N]C=C1 + [H],96.7
C-H,CC(=O)c1[c][nH]cc1 + [H],119.6

C=CC(C)CF

bond,radicals formed,bond dissociation enthalpy (kcal/mol)
C-C,[CH]=C + C[CH]CF,99.5
C-C,C=C[CH]CF + [CH3],75.6
C-C,C=C[CH]C + [CH2]F,76.2
C-F,[CH2]C(C)C=C + [F],113.4
C-H,[CH]=CC(C)CF + [H],111.1
C-H,C=[C]C(C)CF + [H],108.0
C-H,C=C[C](C)CF + [H],84.1
C-H,[CH2]C(C=C)CF + [H],102.2
C-H,C=CC(C)[CH]F + [H],99.9

CC(=O)CO[N+](=O)[O-]

bond,radicals formed,bond dissociation enthalpy (kcal/mol)
C-C,[CH3] + O=[C]CO[N+](=O)[O-],86.1
C-C,C[C]=O + [CH2]O[N+](=O)[O-],81.2
C-O,[CH2]C(C)=O + [O][N+](=O)[O-],74.6
C-H,[CH2]C(=O)CO[N+](=O)[O-] + [H],96.2
N-O,CC(=O)C[O] + O=[N+][O-],39.5

C#CC1=CCCC1

bond,radicals formed,bond dissociation enthalpy (kcal/mol)
C-C,[C]#C + [C]1=CCCC1,142.7
C-H,[C]#CC1=CCCC1 + [H],129.1
C-H,C#CC1=[C]CCC1 + [H],114.9
C-H,C#CC1=C[CH]CC1 + [H],80.0
C-H,C#CC1=CC[CH]C1 + [H],96.8
C-H,C#CC1=CCC[CH]1 + [H],85.9

[SiH3]C1CS1

bond,radicals formed,bond dissociation enthalpy (kcal/mol)
C-Si,[SiH3] + [CH]1CS1,88.1
Si-H,[SiH2]C1CS1 + [H],91.4
C-H,[SiH3][C]1CS1 + [H],95.1
C-H,[SiH3]C1[CH]S1 + [H],101.7

O=[N+]([O-])CP

bond,radicals formed,bond dissociation enthalpy (kcal/mol)
C-P,[CH2][N+](=O)[O-] + [PH2],70.1
C-H,O=[N+]([O-])[CH]P + [H],94.1
P-H,O=[N+]([O-])C[PH] + [H],83.2
C-N,O=[N+][O-] + [CH2]P,55.9